Tautomeric equilibria, calculated (isolated molecules, 298.15 K, ±0.3 to 0.7 kcal/mol):

tautomer A	tautomer B	ΔH (A to B) (kcal/mol)	ΔG (A to B) (kcal/mol)
OC(Oc1ccccc1)=C1CO1	O=C(Oc1ccccc1)C1CO1	-36.4	-36.0
OC([SiH3])=C1CO1	O=C([SiH3])C1CO1	-13.9	-13.5
OC(=C1CO1)c1ccc(C(F)(F)F)cc1	O=C(c1ccc(C(F)(F)F)cc1)C1CO1	-16.7	-16.6